**Conformers (calculated, gas phase, atoms numbered as in the SMILES, hydrogens last, ±0.1 kcal/mol)**

**C1CC[C@@]23CCCO[C@H]2CSC[C@H]3C1**

| conformer | shape | relative energy (kcal/mol) |
| --- | --- | --- |
| 1 | C5 on C4 axial; C9 on C4 equatorial; C12 on C13 axial; C3 on C4 axial; C13 on C4 equatorial; C10 on C9 equatorial; C3 on C4 axial; C5 on C4 equatorial; O8 on C9 equatorial; C14 on C13 equatorial | 0.00 |
| 2 | differs in other angles | 5.93 |
| 3 | differs in other angles | 6.79 |

**C1CC[C@@]23CCCS[C@@H]2CCC[C@@H]3C1**

| conformer | shape | relative energy (kcal/mol) |
| --- | --- | --- |
| 1 | C5 on C4 axial; C9 on C4 equatorial; C12 on C13 equatorial; C3 on C4 axial; C13 on C4 equatorial; C10 on C9 axial; C3 on C4 equatorial; C5 on C4 axial; S8 on C9 equatorial; C14 on C13 equatorial | 0.00 |
| 2 | differs in other angles | 5.56 |

**C1CC[C@@]23CCCS[C@@H]2CCC[C@H]3C1**

| conformer | shape | relative energy (kcal/mol) |
| --- | --- | --- |
| 1 | differs in other angles | 0.00 |
| 2 | differs in other angles | 3.25 |
| 3 | differs in other angles | 5.44 |
| 4 | differs in other angles | 6.61 |